# Heart of single atoms of H, H20, computed

Start (Å):
H 0.10 1.16 0.03
H 0.44 2.09 0.06
H 1.48 2.58 -0.01
H 2.36 2.49 0.10
H 3.25 1.69 0.01
H 3.43 0.89 -0.01
H 3.19 -0.13 -0.05
H 2.43 -0.89 0.01
H 1.72 -1.59 -0.06
H 0.84 -2.46 -0.03
H 0.21 -3.25 -0.07
H -0.91 -2.43 -0.11
H -1.68 -1.77 0.06
H -2.52 -0.98 -0.02
H -3.06 -0.15 0.06
H -3.61 0.84 -0.06
H -3.24 1.78 0.07
H -2.41 2.40 -0.06
H -1.34 2.47 -0.10
H -0.57 2.09 0.04

Relaxed: 9 H2 (hydrogen) and 2 H
Energy released: 9.3 eV, ±2%


# Snake of single atoms of C, H and S, C3H4S5

Start (Å):
C -0.02 0.00 0.07
S 0.78 1.17 0.05
S 1.99 1.87 0.04
S 2.87 1.02 0.07
H 3.60 -0.14 0.08
C 4.43 -1.36 -0.03
S 5.59 -1.87 0.00
H 6.56 -0.82 -0.10
H 7.21 0.41 -0.06
C 7.98 1.43 0.00
H 9.26 1.64 -0.10
S 10.05 0.64 -0.01

Relaxed: 2 CH2S, CS and S2
Energy released: 5397 kJ/mol, ±2%

Relaxed positions (Å):
C (-1.28, -0.20, 0.36); S (0.08, 0.44, 0.66); S (3.65, 2.78, 0.26); S (3.78, 1.06, 1.08); H (6.50, -0.71, 1.28); C (5.61, -1.31, 1.03); S (5.87, -2.10, -0.38); H (7.10, -1.73, -0.84); H (6.17, 1.03, -0.94); C (7.15, 1.50, -0.88); H (7.19, 2.57, -1.05); S (8.48, 0.65, -0.55)

Heated to 2200 K, 1.5 ps at each temperature: CH2S3, CH2S and CS


# Spider of single atoms of Si, Si39

Start (Å):
Si (2.66, -0.05, -0.03); Si (1.53, 1.99, -0.04); Si (-0.56, 2.40, 0.03); Si (-2.11, 0.85, -0.14); Si (-2.03, -0.87, -0.01); Si (-0.53, -2.32, -0.03); Si (1.60, -1.99, -0.03); Si (4.32, 1.70, 1.08); Si (6.26, 2.68, 1.97); Si (7.76, 3.26, 0.24); Si (9.13, 3.96, -1.65); Si (1.76, 4.38, 1.09); Si (2.51, 6.28, 2.00); Si (3.12, 7.76, 0.15); Si (3.82, 9.09, -1.61); Si (-1.84, 4.23, 1.13); Si (-2.63, 6.13, 1.83); Si (-3.30, 7.57, 0.09); Si (-3.76, 9.17, -1.56); Si (-4.37, 1.73, 1.11); Si (-6.25, 2.52, 2.04); Si (-7.72, 3.12, 0.19); Si (-9.18, 3.72, -1.68); Si (-4.39, -1.86, 1.20); Si (-6.24, -2.61, 1.83); Si (-7.66, -3.29, 0.10); Si (-9.10, -3.85, -1.58); Si (-1.77, -4.36, 1.08); Si (-2.49, -6.18, 1.96); Si (-3.15, -7.76, 0.14); Si (-3.63, -9.11, -1.67); Si (1.75, -4.36, 1.11); Si (2.77, -6.33, 1.86); Si (3.29, -7.58, 0.08); Si (3.89, -9.11, -1.64); Si (4.39, -1.87, 1.10); Si (6.08, -2.60, 1.82); Si (7.77, -3.14, 0.18); Si (9.16, -3.63, -1.68)

Relaxed: Si39
Energy released: 53.2 eV, ±2%

Relaxed positions (Å):
Si 1.67 -0.02 -1.14
Si 1.96 2.14 -2.15
Si -0.36 2.40 -1.87
Si -2.09 0.83 -2.16
Si -0.41 0.53 -0.18
Si -1.35 -1.35 -1.53
Si 0.78 -1.75 -2.52
Si 2.76 -0.51 0.90
Si 3.55 1.47 2.04
Si 4.31 3.52 0.64
Si 2.94 4.17 -1.29
Si 2.14 2.37 0.23
Si 1.44 2.73 2.41
Si 2.27 4.64 1.24
Si 1.24 5.79 -0.64
Si -1.25 2.55 0.70
Si -0.87 3.06 2.98
Si -1.22 4.98 1.58
Si -0.81 4.49 -0.96
Si -3.36 1.74 -0.34
Si -4.67 2.26 1.90
Si -5.07 3.42 -0.19
Si -2.90 4.26 0.11
Si -1.32 -1.22 1.21
Si -2.73 1.61 2.99
Si -2.77 -0.74 3.06
Si -4.02 0.15 1.29
Si -2.63 -2.74 -0.10
Si -0.71 -4.15 0.12
Si -0.28 -6.22 -0.85
Si -0.47 -8.28 -1.68
Si 1.29 -3.07 -0.63
Si 0.84 -4.42 1.86
Si 1.97 -5.57 0.13
Si 1.48 -7.77 -0.54
Si 0.93 -1.68 1.73
Si 1.98 -3.06 3.35
Si 3.16 -2.86 1.19
Si 3.48 -4.09 -0.82


# Star of single atoms of C, C21

Start (Å):
C -0.08 4.71 -0.06
C -0.38 3.37 -0.05
C -0.86 2.12 0.04
C -1.19 0.81 -0.02
C -1.76 -0.54 0.00
C -2.14 -1.83 -0.12
C -2.52 -3.09 -0.08
C -1.23 -2.60 -0.02
C -0.09 -1.88 -0.02
C 0.96 -1.27 0.01
C 1.97 -0.32 -0.05
C 3.16 0.48 -0.01
C 4.18 1.32 -0.02
C 2.06 1.49 -0.00
C 0.69 1.46 -0.03
C -2.11 1.47 -0.06
C -3.36 1.51 0.07
C -3.13 0.44 -0.04
C 1.16 -2.74 -0.05
C 2.40 -3.50 -0.06
C 2.11 -1.76 0.01

Relaxed: C21
Energy released: 702 kcal/mol, ±2%